**Geometry and vibrations of CC(=O)N[C@@H]1[C@@H](N(C)C)[C@@H](N(C)c2nnoc2F)[C@@H]1[Si](C)(C)C, C14H26FN5O2Si, calculated (isolated molecules, Å, at the energy minimum)**

Frequencies (harmonic, cm-1): 22, 26, 30, 39, 43, 56, 65, 75, 86, 93, 115, 131, 136, 153, 167, 174, 179, 188, 194, 212, 222, 228, 242, 245, 263, 270, 281, 287, 296, 326, 342, 354, 390, 392, 416, 449, 482, 504, 524, 575, 614, 627, 645, 653, 671, 677, 689, 701, 707, 712, 718, 737, 764, 789, 812, 856, 861, 862, 873, 937, 948, 966, 994, 996, 1015, 1032, 1058, 1067, 1078, 1109, 1126, 1132, 1155, 1158, 1165, 1181, 1201, 1218, 1236, 1251, 1269, 1276, 1285, 1288, 1291, 1296, 1301, 1313, 1326, 1371, 1399, 1406, 1415, 1430, 1440, 1450, 1455, 1458, 1459, 1469, 1469, 1472, 1474, 1478, 1480, 1494, 1494, 1500, 1509, 1512, 1517, 1531, 1540, 1720, 1744, 2874, 2926, 2939, 3001, 3022, 3023, 3030, 3044, 3054, 3082, 3085, 3092, 3101, 3102, 3105, 3105, 3106, 3107, 3110, 3120, 3130, 3138, 3140, 3144, 3163, 3643
Zero-point energy: 253.0 kcal/mol
Entropy at 298.15 K (vibrations below 60 cm^-1 counted as 60): 745.7 J/(mol K)
Rotational constants (GHz): 0.323, 0.174, 0.146

49
CC(=O)N[C@@H]1[C@@H](N(C)C)[C@@H](N(C)c2nnoc2F)[C@@H]1[Si](C)(C)C
C 1.79 0.04 -4.28
C 0.77 0.45 -3.25
O -0.36 0.79 -3.55
N 1.18 0.41 -1.95
C 0.29 0.75 -0.87
C 0.92 0.95 0.51
N 1.24 2.29 0.93
C 1.72 2.27 2.31
C 2.24 2.87 0.06
C -0.27 0.21 1.16
N -1.27 1.04 1.83
C -1.89 2.10 1.05
C -2.18 0.27 2.54
N -1.79 -0.64 3.50
N -2.77 -1.19 4.05
O -3.96 -0.65 3.48
C -3.54 0.21 2.56
F -4.47 0.84 1.89
C -0.64 -0.34 -0.26
Si -0.26 -2.17 -0.50
C -0.51 -2.68 -2.28
C 1.49 -2.57 0.03
C -1.45 -3.09 0.60
H 1.98 0.89 -4.93
H 1.37 -0.75 -4.89
H 2.73 -0.30 -3.84
H 2.09 0.05 -1.74
H -0.30 1.61 -1.18
H 1.80 0.29 0.59
H 1.93 3.29 2.63
H 0.95 1.85 2.95
H 2.64 1.68 2.41
H 3.18 2.29 0.06
H 1.87 2.92 -0.96
H 2.47 3.89 0.39
H 0.03 -0.54 1.89
H -1.10 2.76 0.69
H -2.48 1.73 0.20
H -2.55 2.67 1.70
H -1.69 -0.20 -0.53
H -1.47 -2.33 -2.66
H -0.49 -3.77 -2.37
H 0.27 -2.28 -2.93
H 1.69 -2.26 1.06
H 1.66 -3.65 -0.02
H 2.24 -2.10 -0.61
H -2.48 -2.91 0.31
H -1.35 -2.79 1.65
H -1.28 -4.17 0.55